Calculated bond dissociation enthalpies (gas phase, 298.15 K, ±1.8 kJ/mol):

FC(F)C=CBr

bond: radicals formed | bond dissociation enthalpy (kJ/mol)
C-H: FC(F)[C]=CBr + [H] (hydrogen atom) | 466.1
C-H: FC(F)C=[C]Br + [H] (hydrogen atom) | 454.8
C-F: [F] (fluorine atom) + F[CH]C=CBr | 434.1
C-C: F[CH]F + [CH]=CBr | 429.0
C-H: F[C](F)C=CBr + [H] (hydrogen atom) | 376.1
C-Br: [CH]=CC(F)F + [Br] (bromine atom) | 332.9

FC(F)C=CC1CC1

C-H: FC(F)[C]=CC1CC1 + [H] (hydrogen atom) | 471.2
C-C: [CH]=CC(F)F + [CH]1CC1 | 466.5
C-H: FC(F)C=CC1[CH]C1 + [H] (hydrogen atom) | 454.7
C-H: FC(F)C=[C]C1CC1 + [H] (hydrogen atom) | 447.8
C-F: [F] (fluorine atom) + F[CH]C=CC1CC1 | 440.1
C-C: F[CH]F + [CH]=CC1CC1 | 439.7
C-H: FC(F)C=C[C]1CC1 + [H] (hydrogen atom) | 398.1
C-H: F[C](F)C=CC1CC1 + [H] (hydrogen atom) | 379.5

FC=CCl

C-F: [F] (fluorine atom) + [CH]=CCl | 510.6
C-H: F[C]=CCl + [H] (hydrogen atom) | 476.0
C-H: FC=[C]Cl + [H] (hydrogen atom) | 467.7
C-Cl: [CH]=CF + [Cl] (chlorine atom) | 400.0

FC=Cc1ccccc1

C-F: [F] (fluorine atom) + [CH]=Cc1ccccc1 | 516.3
C-C: [CH]=CF + [c]1ccccc1 (phenyl radical) | 499.0
C-H: F[C]=Cc1ccccc1 + [H] (hydrogen atom) | 473.4
C-H: FC=Cc1cc[c]cc1 + [H] (hydrogen atom) | 472.7
C-H: FC=Cc1[c]cccc1 + [H] (hydrogen atom) | 471.9
C-H: FC=Cc1c[c]ccc1 + [H] (hydrogen atom) | 471.2
C-H: FC=[C]c1ccccc1 + [H] (hydrogen atom) | 445.4

FCC=CBr

C-H: FCC=[C]Br + [H] (hydrogen atom) | 455.4
C-H: FC[C]=CBr + [H] (hydrogen atom) | 454.9
C-C: [CH2]F + [CH]=CBr | 420.6
C-F: [F] (fluorine atom) + [CH2]C=CBr | 397.9
C-H: F[CH]C=CBr + [H] (hydrogen atom) | 350.1
C-Br: [CH]=CCF + [Br] (bromine atom) | 335.4

FCC=CC(F)(F)F

C-F: FCC=C[C](F)F + [F] (fluorine atom) | 487.1
C-H: FCC=[C]C(F)(F)F + [H] (hydrogen atom) | 482.1
C-H: FC[C]=CC(F)(F)F + [H] (hydrogen atom) | 468.8
C-C: [CH]=CCF + F[C](F)F | 460.6
C-C: [CH2]F + [CH]=CC(F)(F)F | 435.6
C-F: [F] (fluorine atom) + [CH2]C=CC(F)(F)F | 408.0
C-H: F[CH]C=CC(F)(F)F + [H] (hydrogen atom) | 354.7

FCC=CC1CC1

C-C: [CH]=CCF + [CH]1CC1 | 463.0
C-H: FC[C]=CC1CC1 + [H] (hydrogen atom) | 461.0
C-H: FCC=CC1[CH]C1 + [H] (hydrogen atom) | 451.6
C-H: FCC=[C]C1CC1 + [H] (hydrogen atom) | 447.4
C-C: [CH2]F + [CH]=CC1CC1 | 425.3
C-F: [F] (fluorine atom) + [CH2]C=CC1CC1 | 399.0
C-H: FCC=C[C]1CC1 + [H] (hydrogen atom) | 398.3
C-H: F[CH]C=CC1CC1 + [H] (hydrogen atom) | 350.3

FCC=CCCl

C-H: FC[C]=CCCl + [H] (hydrogen atom) | 463.0
C-H: FCC=[C]CCl + [H] (hydrogen atom) | 455.4
C-C: [CH2]F + [CH]=CCCl | 429.2
C-C: [CH]=CCF + [CH2]Cl | 416.6
C-F: [F] (fluorine atom) + [CH2]C=CCCl | 403.9
C-H: F[CH]C=CCCl + [H] (hydrogen atom) | 351.2
C-H: FCC=C[CH]Cl + [H] (hydrogen atom) | 350.0
C-Cl: [CH2]C=CCF + [Cl] (chlorine atom) | 289.8